Reaction enthalpies from bond strengths (calculated, gas phase, 298.15 K, bond dissociation enthalpies in kJ/mol, ±2 kJ/mol)

CC(=O)OC1CNC1=O + hydrogen, [H][H] -> methane, C + O=COC1CNC1=O; broken C-C in CC(=O)OC1CNC1=O 401, H-H in hydrogen, [H][H] 435; formed C-H in methane, C 438, C-H in O=COC1CNC1=O 419; ΔH 836 - 857 = -21 kJ/mol

CN(C)COC(=O)c1cccc(F)c1 + hydrogen sulfide, S -> CN(C)COC(=O)c1cccc(S)c1 + hydrogen fluoride, F; broken C-F in CN(C)COC(=O)c1cccc(F)c1 529, S-H in hydrogen sulfide, S 380; formed C-S in CN(C)COC(=O)c1cccc(S)c1 367, F-H in hydrogen fluoride, F 570; ΔH 909 - 937 = -28 kJ/mol